## Computed geometry (isolated molecules, Å, at the energy minimum)

### C[C@@H]1CCCC[C@@H]1C(C)(C)C, C11H22

33
C11H22
H -3.700 -0.615 -1.105
H 2.598 0.915 1.963
C 2.470 0.309 -0.649
C 2.095 -1.534 0.944
H 3.494 0.351 -0.274
C -0.597 2.014 -0.618
H 0.186 -1.376 -0.680
H 0.284 0.627 -1.966
H -2.085 -2.161 -0.081
H -1.165 2.057 0.311
H -3.079 0.720 -0.155
C -0.426 0.586 -1.137
C 1.535 -0.195 0.451
H 0.362 2.497 -0.441
H 1.477 -1.969 1.729
C -0.938 -0.688 0.982
H -2.130 0.771 -2.451
H 0.992 0.410 2.472
C -2.795 -0.215 -0.645
H -1.124 0.234 1.538
H 2.158 -2.252 0.125
H 3.098 -1.397 1.350
H -1.132 2.612 -1.357
H -0.560 -1.412 1.705
H 2.456 -0.361 -1.511
H 2.202 1.308 -0.991
H 1.178 1.766 1.362
C -1.746 0.058 -1.717
H -2.985 -1.346 1.188
C -2.253 -1.189 0.394
H -1.544 -0.873 -2.254
C 1.567 0.785 1.627
C 0.106 -0.439 -0.111

Rotational constants (GHz): 1.681, 0.817, 0.699

### C[C@@H]1CCCC[C@H]1C(C)(C)C, C11H22

33
C11H22
C 1.368 0.741 0.071
H -0.888 2.090 1.519
C 0.207 -0.303 0.108
C -1.213 0.270 0.334
H 2.620 1.854 1.436
H 2.890 -0.816 -0.065
C -2.247 -1.740 -0.842
H -1.051 0.613 2.471
C 0.997 1.974 -0.755
H -0.036 -0.539 -2.026
C 2.632 0.129 -0.547
H -1.462 0.877 -0.544
H 0.703 1.695 -1.768
C 1.774 1.166 1.488
H 0.981 1.662 2.036
H -3.229 -0.438 0.567
H -2.560 -1.141 -1.702
H -2.015 -1.486 1.278
H 3.469 0.814 -0.406
H -2.463 1.343 1.715
H 1.859 2.639 -0.833
C -2.239 -0.868 0.401
C -1.402 1.134 1.578
H -2.972 -2.548 -0.735
H 1.154 -1.621 -1.330
H 2.528 -0.049 -1.616
C 0.177 -1.174 -1.159
H 0.422 -0.973 0.952
H 0.181 2.540 -0.310
C -0.856 -2.292 -1.092
H -0.830 -2.876 -2.014
H -0.588 -2.973 -0.278
H 2.090 0.296 2.066

Rotational constants (GHz): 1.575, 0.854, 0.656

### CO[C@@H]1CCC[C@@H]([Si](C)(C)C)C1, C10H22OSi

34
C10H22OSi
H -1.287 -2.494 1.464
H -0.758 -3.900 0.545
H 2.219 1.959 -0.060
H 1.333 3.078 1.948
H -1.710 -1.079 -2.531
C -1.486 3.081 -0.670
C -0.487 -2.883 0.833
C -0.318 2.020 1.094
H 0.993 1.520 2.697
O -0.241 2.855 -0.054
H -2.633 -1.283 -1.041
Si -0.226 -1.816 -0.683
H 2.440 -0.492 -0.170
C 1.057 2.045 1.740
C 0.307 -0.086 -0.173
H -2.231 3.417 0.059
H 1.671 -0.661 1.399
H 0.771 -3.562 -2.133
H 3.069 1.371 1.362
C 2.103 1.374 0.854
H 0.365 0.507 -1.095
H 0.419 -2.942 1.438
H -1.338 3.861 -1.412
H -1.061 2.447 1.782
H 2.024 -2.727 -1.219
H -0.798 0.032 1.685
C -1.828 -1.706 -1.645
C 1.691 -0.050 0.489
H 1.304 -1.958 -2.632
H -1.868 2.188 -1.171
C -0.720 0.588 0.745
H -2.151 -2.693 -1.979
C 1.091 -2.586 -1.766
H -1.716 0.576 0.299

Rotational constants (GHz): 1.180, 0.517, 0.439

### CO[C@@H]1CCC[C@H]([Si](C)(C)C)C1, C10H22OSi

34
C10H22OSi
C -0.242 -0.424 -0.853
H 0.332 2.636 -1.631
C 0.414 0.058 0.449
C 0.182 -2.283 1.378
H -0.273 -3.788 -0.120
H 0.975 -2.317 -3.501
H -2.122 1.719 1.735
H -2.224 1.985 -0.005
H 0.121 0.161 -1.699
Si 0.149 1.900 0.739
H 0.926 3.491 2.470
H -1.327 -0.280 -0.801
H 2.088 2.183 2.264
H 0.747 3.942 -0.526
H -0.194 -2.878 2.212
H 0.428 -0.487 2.550
H 1.500 -0.087 0.353
H 0.609 1.914 3.185
H 1.260 -2.458 1.323
C -0.066 -0.798 1.627
H -1.140 -0.639 1.775
H -0.101 -0.907 -3.603
C -1.680 2.262 0.899
C -0.473 -2.736 0.079
H -1.559 -2.620 0.148
C -0.069 -1.990 -3.457
H -0.624 -2.466 -4.260
H 1.090 -2.068 -1.229
C 1.023 2.415 2.310
C 0.849 2.869 -0.700
H 1.909 2.656 -0.843
O -0.670 -2.386 -2.247
C 0.009 -1.908 -1.096
H -1.847 3.327 1.072

Rotational constants (GHz): 1.188, 0.474, 0.390

### COc1n[nH]c(C(=O)N2OC[C@@H](C(=O)O/C=N/O)[C@@H]2C)n1, C10H13N5O6

34
C10H13N5O6
C -0.888 2.273 1.076
O -4.488 -4.167 -2.627
H -0.324 0.214 0.809
C 2.165 0.423 -0.017
H 4.681 -1.300 3.282
N 4.013 -0.295 0.956
O -1.167 -1.642 -0.550
O 3.322 0.260 3.126
C -2.059 -0.873 -0.759
N -4.474 -2.804 -2.309
H -2.576 -3.202 -1.508
H 0.093 2.565 1.441
H -2.936 0.826 0.185
C -3.385 -2.520 -1.729
H 5.396 0.315 3.127
C 4.578 -0.255 3.565
O -3.240 -1.212 -1.351
H -2.306 2.470 -1.485
C 3.130 0.199 1.813
H -1.315 3.097 0.507
C -2.065 0.600 -0.428
N 0.098 1.257 -0.955
C -2.035 1.435 -1.701
O 1.754 0.460 -2.313
O -0.686 1.346 -2.138
H 3.759 -0.403 -1.101
H -1.528 2.068 1.934
C 1.310 0.686 -1.204
N 1.976 0.657 1.273
H -5.334 -4.262 -3.068
N 3.360 -0.136 -0.217
C -0.754 1.023 0.228
H -2.651 1.048 -2.506
H 4.576 -0.150 4.643

Rotational constants (GHz): 0.550, 0.145, 0.137

### COc1n[nH]c(C(=O)N2OC[C@@H](C(=O)O/C=N\O)[C@@H]2C)n1, C10H13N5O6

34
C10H13N5O6
H -0.579 0.596 -0.448
C 0.413 2.461 0.186
C 2.914 0.210 -1.191
H -2.095 2.516 -1.053
H 0.067 3.420 -0.189
H -2.611 -3.297 -2.949
N -0.091 -3.536 0.533
C 0.822 2.560 1.670
O -0.297 2.028 2.382
C -0.367 -1.426 1.125
C -0.904 -2.868 -0.278
C -0.076 -0.243 1.968
C -2.265 -2.656 -2.146
H 2.360 -2.684 -0.876
N -1.115 -1.570 0.037
C -0.749 1.432 0.222
H 3.590 0.908 -1.654
H 1.707 1.958 1.884
O 0.614 -0.372 2.958
H -3.109 -2.267 -1.580
H -2.876 1.324 -0.003
C -2.092 2.075 -0.057
H 0.964 3.580 2.013
H 0.862 -2.747 2.188
N -0.700 0.936 1.605
H -2.299 2.856 0.672
O 1.859 0.719 -0.480
N 3.107 -1.037 -1.313
O 2.119 -1.778 -0.669
N 0.223 -2.581 1.430
O 2.172 2.747 -1.436
H -1.689 -1.824 -2.547
C 1.567 2.044 -0.679
O -1.445 -3.483 -1.324

Rotational constants (GHz): 0.420, 0.268, 0.232